Heats of reaction, calculated (isolated molecules, 298.15 K, ±0.02 to 0.05 eV):

| reaction | type | reaction enthalpy (eV) | ΔG (eV) |
| --- | --- | --- | --- |
| NC(=O)c1nncc(NC(=O)c2ncnc(C=O)n2)n1 + C → Cc1ncnc(C=O)n1 + NC(=O)c1nncc(NC=O)n1 | exchange of groups with methane | 0.090 | -0.069 |
| NC(=O)c1nncc(NC(=O)c2ncnc(C=O)n2)n1 + O[N+](=O)[O-] → NC(=O)c1nncc(NC(=O)c2nc(C=O)nc([N+](=O)[O-])n2)n1 + O | nitration of the aromatic ring with nitric acid | -0.837 | -0.780 |
| NC(=O)c1nncc(NC(=O)c2ncnc(C=O)n2)n1 + ClCl → NC(=O)c1nnc(Cl)c(NC(=O)c2ncnc(C=O)n2)n1 + Cl | chlorination of the aromatic ring | -1.094 | -1.048 |
| NC(=O)c1nncc(NC(=O)c2ncnc(C=O)n2)n1 + OO → NC(=O)c1nncc(NC(=O)c2ncnc(C(=O)O)n2)n1 + O | oxidation of the C(=O)-H group with hydrogen peroxide | -3.681 | -3.606 |
| NC(=O)c1nncc(NC(=O)c2ncnc(C=O)n2)n1 + CO → COC(O)c1ncnc(C(=O)Nc2cnnc(C(N)=O)n2)n1 | addition of methanol to the carbonyl group | -0.717 | -0.147 |
| NC(=O)c1nncc(NC(=O)c2ncnc(C=O)n2)n1 + O → NC(=O)c1nncc(NC(=O)c2ncnc(C(O)O)n2)n1 | hydration of the carbonyl group | -0.420 | 0.084 |
| NC(=O)c1nncc(NC(=O)c2ncnc(C=O)n2)n1 + C → C=O + Cc1ncnc(C(=O)Nc2cnnc(C(N)=O)n2)n1 | exchange of groups with methane | 0.063 | -0.016 |
| NC(=O)c1nncc(NC(=O)c2ncnc(C=O)n2)n1 + CN → CN=Cc1ncnc(C(=O)Nc2cnnc(C(N)=O)n2)n1 + O | imine formation with methylamine | -0.432 | -0.367 |
| NC(=O)c1nncc2cnc(C=O)nc12 + C → C=O + Cc1ncc2cnnc(C(N)=O)c2n1 | exchange of groups with methane | 0.161 | 0.095 |
| NC(=O)c1nncc2cnc(C=O)nc12 + O[N+](=O)[O-] → NC(=O)c1nnc([N+](=O)[O-])c2cnc(C=O)nc12 + O | nitration of the aromatic ring with nitric acid | -0.925 | -0.865 |
| NC(=O)c1nncc2cnc(C=O)nc12 + O → N + O=Cc1ncc2cnnc(C(=O)O)c2n1 | hydrolysis of the C(=O)-N bond | 0.172 | 0.187 |
| NC(=O)c1nncc2cnc(C=O)nc12 + ClCl → NC(=O)c1nncc2c(Cl)nc(C=O)nc12 + Cl | chlorination of the aromatic ring | -1.303 | -1.272 |
| NC(=O)c1nncc2cnc(C=O)nc12 + O[N+](=O)[O-] → NC(=O)c1nncc2c([N+](=O)[O-])nc(C=O)nc12 + O | nitration of the aromatic ring with nitric acid | -0.927 | -0.867 |
| NC(=O)c1nncc2cnc(C=O)nc12 + OO → NC(=O)c1nncc2cnc(C(=O)O)nc12 + O | oxidation of the C(=O)-H group with hydrogen peroxide | -3.820 | -3.737 |
| NC(=O)c1nncc2cnc(C=O)nc12 + [H][H] → NC(=O)c1nncc2cnc(CO)nc12 | hydrogenation of the C=O bond | -1.080 | -0.689 |
| NC(=O)c1nncc2cnc(C=O)nc12 + ClCl → NC(=O)c1nnc(Cl)c2cnc(C=O)nc12 + Cl | chlorination of the aromatic ring | -1.241 | -1.219 |
| NC(=O)c1nncc2nn[nH]c12 + O → N + O=C(O)c1nncc2nn[nH]c12 | hydrolysis of the C(=O)-N bond | 0.245 | 0.256 |
| NC(=O)c1nncc2nn[nH]c12 + O[N+](=O)[O-] → NC(=O)c1nnc([N+](=O)[O-])c2nn[nH]c12 + O | nitration of the aromatic ring with nitric acid | -0.861 | -0.812 |
| NC(=O)c1nncc2nn[nH]c12 + C → Cc1nncc2nn[nH]c12 + NC=O | exchange of groups with methane | 0.587 | 0.452 |
| NC(=O)c1nncc2nn[nH]c12 + ClCl → NC(=O)c1nnc(Cl)c2nn[nH]c12 + Cl | chlorination of the aromatic ring | -1.207 | -1.185 |
| NC(=O)c1nnco1 + C → Cc1nnco1 + NC=O | exchange of groups with methane | 0.125 | 0.021 |
| NC(=O)c1nnco1 + O → N + O=C(O)c1nnco1 | hydrolysis of the C(=O)-N bond | 0.268 | 0.289 |
| NC(=O)c1nnco1 + O[N+](=O)[O-] → NC(=O)c1nnc([N+](=O)[O-])o1 + O | nitration of the aromatic ring with nitric acid | -0.605 | -0.554 |
| NC(=O)c1nnco1 + ClCl → NC(=O)c1nnc(Cl)o1 + Cl | chlorination of the aromatic ring | -1.039 | -1.019 |